Conformers (computed, gas phase, atoms numbered as in the SMILES, hydrogens last, from a machine-learned potential, ±0.4 kJ/mol)

CS[C@@H](C=O)/C=C/C(C)C:

{"conformer": "1", "shape": "C1-S2-C3-C4 67°; S2-C3-C4-O5 -102°; S2-C3-C6-C7 120°; C6-C7-C8-C9 -1°", "relative_energy_kj_per_mol": 0.0}
{"conformer": "2", "shape": "C1-S2-C3-C4 67°; S2-C3-C4-O5 -102°; S2-C3-C6-C7 121°; C6-C7-C8-C9 3°", "relative_energy_kj_per_mol": 0.1}
{"conformer": "3", "shape": "C1-S2-C3-C4 -70°; S2-C3-C4-O5 103°; S2-C3-C6-C7 105°; C6-C7-C8-C9 119°", "relative_energy_kj_per_mol": 0.4}
{"conformer": "4", "shape": "C1-S2-C3-C4 -70°; S2-C3-C4-O5 102°; S2-C3-C6-C7 103°; C6-C7-C8-C9 122°", "relative_energy_kj_per_mol": 1.0}
{"conformer": "5", "shape": "C1-S2-C3-C4 -70°; S2-C3-C4-O5 103°; S2-C3-C6-C7 105°; C6-C7-C8-C9 2°", "relative_energy_kj_per_mol": 1.1}

CS[C@@H](C=O)/C=C\C(C)C:

{"conformer": "1", "shape": "C1-S2-C3-C4 -72°; S2-C3-C4-O5 104°; S2-C3-C6-C7 76°; C6-C7-C8-C9 124°", "relative_energy_kj_per_mol": 0.0}
{"conformer": "2", "shape": "C1-S2-C3-C4 67°; S2-C3-C4-O5 -100°; S2-C3-C6-C7 88°; C6-C7-C8-C9 -119°", "relative_energy_kj_per_mol": 0.7}
{"conformer": "3", "shape": "C1-S2-C3-C4 70°; S2-C3-C4-O5 -100°; S2-C3-C6-C7 -57°; C6-C7-C8-C9 -122°", "relative_energy_kj_per_mol": 6.8}
{"conformer": "4", "shape": "C1-S2-C3-C4 168°; S2-C3-C4-O5 121°; S2-C3-C6-C7 110°; C6-C7-C8-C9 111°", "relative_energy_kj_per_mol": 8.5}
{"conformer": "5", "shape": "C1-S2-C3-C4 174°; S2-C3-C4-O5 6°; S2-C3-C6-C7 115°; C6-C7-C8-C9 -122°", "relative_energy_kj_per_mol": 10.7}

CS[C@@H](C=O)/C=C\C(F)F:

{"conformer": "1", "shape": "C1-S2-C3-C4 -73°; S2-C3-C4-O5 104°; S2-C3-C6-C7 78°; C6-C7-C8-F9 109°", "relative_energy_kj_per_mol": 0.0}
{"conformer": "2", "shape": "C1-S2-C3-C4 -69°; S2-C3-C4-O5 105°; S2-C3-C6-C7 69°; C6-C7-C8-F9 169°", "relative_energy_kj_per_mol": 0.1}
{"conformer": "3", "shape": "C1-S2-C3-C4 -71°; S2-C3-C4-O5 103°; S2-C3-C6-C7 80°; C6-C7-C8-F9 75°", "relative_energy_kj_per_mol": 0.3}
{"conformer": "4", "shape": "C1-S2-C3-C4 64°; S2-C3-C4-O5 -100°; S2-C3-C6-C7 94°; C6-C7-C8-F9 115°", "relative_energy_kj_per_mol": 3.0}
{"conformer": "5", "shape": "C1-S2-C3-C4 -67°; S2-C3-C4-O5 102°; S2-C3-C6-C7 -163°; C6-C7-C8-F9 -37°", "relative_energy_kj_per_mol": 3.5}

CS[C@@H](C=O)/C=C\C(N)=O:

{"conformer": "1", "shape": "C1-S2-C3-C4 162°; S2-C3-C4-O5 117°; S2-C3-C6-C7 106°; C6-C7-C8-N9 174°; C7-C8-N9-H18 -9°", "relative_energy_kj_per_mol": 0.0}
{"conformer": "2", "shape": "C1-S2-C3-C4 -67°; S2-C3-C4-O5 104°; S2-C3-C6-C7 93°; C6-C7-C8-N9 -177°; C7-C8-N9-H18 175°", "relative_energy_kj_per_mol": 0.3}
{"conformer": "3", "shape": "C1-S2-C3-C4 -63°; S2-C3-C4-O5 95°; S2-C3-C6-C7 174°; C6-C7-C8-N9 180°; C7-C8-N9-H18 -10°", "relative_energy_kj_per_mol": 2.1}
{"conformer": "4", "shape": "C1-S2-C3-C4 171°; S2-C3-C4-O5 -167°; S2-C3-C6-C7 138°; C6-C7-C8-N9 43°; C7-C8-N9-H18 173°; hydrogen bond N9-H···O5 2.09 Å", "relative_energy_kj_per_mol": 9.7}

CS[C@@H](C=O)/C=C/C=O:

{"conformer": "1", "shape": "C1-S2-C3-C4 -68°; S2-C3-C4-O5 102°; S2-C3-C6-C7 103°; C6-C7-C8-O9 -179°", "relative_energy_kj_per_mol": 0.0}
{"conformer": "2", "shape": "C1-S2-C3-C4 68°; S2-C3-C4-O5 -102°; S2-C3-C6-C7 119°; C6-C7-C8-O9 180°", "relative_energy_kj_per_mol": 2.0}
{"conformer": "3", "shape": "C1-S2-C3-C4 163°; S2-C3-C4-O5 113°; S2-C3-C6-C7 105°; C6-C7-C8-O9 179°", "relative_energy_kj_per_mol": 3.5}
{"conformer": "4", "shape": "C1-S2-C3-C4 70°; S2-C3-C4-O5 -105°; S2-C3-C6-C7 -15°; C6-C7-C8-O9 180°", "relative_energy_kj_per_mol": 4.2}
{"conformer": "5", "shape": "C1-S2-C3-C4 -68°; S2-C3-C4-O5 99°; S2-C3-C6-C7 -111°; C6-C7-C8-O9 -5°", "relative_energy_kj_per_mol": 7.7}

CS[C@@H](C=O)/C=C\C=O:

{"conformer": "1", "shape": "C1-S2-C3-C4 -71°; S2-C3-C4-O5 104°; S2-C3-C6-C7 82°; C6-C7-C8-O9 179°", "relative_energy_kj_per_mol": 0.0}
{"conformer": "2", "shape": "C1-S2-C3-C4 163°; S2-C3-C4-O5 116°; S2-C3-C6-C7 105°; C6-C7-C8-O9 -9°", "relative_energy_kj_per_mol": 0.7}
{"conformer": "3", "shape": "C1-S2-C3-C4 -63°; S2-C3-C4-O5 98°; S2-C3-C6-C7 171°; C6-C7-C8-O9 3°", "relative_energy_kj_per_mol": 2.1}
{"conformer": "4", "shape": "C1-S2-C3-C4 65°; S2-C3-C4-O5 -101°; S2-C3-C6-C7 97°; C6-C7-C8-O9 179°", "relative_energy_kj_per_mol": 2.4}
{"conformer": "5", "shape": "C1-S2-C3-C4 163°; S2-C3-C4-O5 114°; S2-C3-C6-C7 104°; C6-C7-C8-O9 -178°", "relative_energy_kj_per_mol": 5.0}